**Electron affinities of radicals, computed (gas phase, 298.15 K, machine-learned potential, ±0.6 kcal/mol)**

{"radical": "FC(F)(F)CCc1cccc([S])c1", "anion": "FC(F)(F)CCc1cccc([S-])c1", "electron_affinity_kcal_per_mol": 59.5}